**Bonds broken and formed (calculated, isolated molecules, 298.15 K, bond dissociation enthalpies in kJ/mol, machine-learned potential, ±2 kJ/mol)**

O=CCC(=O)OCC(=O)O + hydrogen sulfide (S) → O=C(O)COC(=O)CS + formaldehyde (C=O); broken C-C in O=CCC(=O)OCC(=O)O 326.2, S-H in hydrogen sulfide (S) 380.5; formed C-S in O=C(O)COC(=O)CS 289.8, C-H in formaldehyde (C=O) 368.5; ΔH 706.7 - 658.3 = 48.4 kJ/mol